# Reaction thermochemistry, calculated (gas phase, 298.15 K, machine-learned potential, ±0.7 kcal/mol)

reaction,ΔH (kcal/mol),ΔG (kcal/mol),log10 K
C=NCS(C)(=O)=O + CCC(C)C → CC(C)CC=NCS(C)(=O)=O + C,-10.7,-8.0,5.9
CC(C)C(Cl)C=NCS(C)(=O)=O + Cl → CC(C)CC=NCS(C)(=O)=O + ClCl,28.6,28.0,-20.5
CC(C)CCNCS(C)(=O)=O → CC(C)CC=NCS(C)(=O)=O + [H][H],18.3,9.8,-7.2
CC + CCCC=NCS(C)(=O)=O → CC(C)CC=NCS(C)(=O)=O + C,-4.6,-3.5,2.6
CC(C)CC=NCS(=O)(=O)CCl + Cl → CC(C)CC=NCS(C)(=O)=O + ClCl,22.2,21.2,-15.5